Reaction energies (computed, gas phase, 298.15 K, ±2 kJ/mol):

reaction: type | heat of reaction (kJ/mol) | ΔG (kJ/mol)
C=CCSC=C[N+](=O)[O-] + 3 [H][H] (hydrogen) -> C=CCSC=CN + 2 O (water): reduction of the nitro group with hydrogen | -460.4 | -448.5
C=CCSC=C[SiH3] + Br (hydrogen bromide) -> C=CCSC(Br)C[SiH3]: addition of hydrogen bromide to the C=C bond | -67.5 | -18.4
C=CCSC=C[Si](C)(C)C + BrBr (bromine) -> C=CCSC(Br)C(Br)[Si](C)(C)C: addition of bromine to the C=C bond | -105.8 | -52.9